Reaction enthalpies from bond strengths (calculated, isolated molecules, 298.15 K, bond dissociation enthalpies in kJ/mol, machine-learned potential, ±2 kJ/mol):

CC(=O)c1cocn1 + N → Nc1cocn1 + CC=O
Broken: C-C in CC(=O)c1cocn1 439.8, N-H in N 448.6
Formed: C-N in Nc1cocn1 460.5, C-H in CC=O 372.9
ΔH = 888.4 - 833.4 = 55.0 kJ/mol

O=C(C=CO)CC(F)(F)F + N → NCC(=O)C=CO + FC(F)F
Broken: C-C in O=C(C=CO)CC(F)(F)F 382.7, N-H in N 448.6
Formed: C-N in NCC(=O)C=CO 335.6, C-H in FC(F)F 446.1
ΔH = 831.3 - 781.7 = 49.6 kJ/mol